## Heats of reaction, computed (gas phase, 298.15 K, ±0.04 eV)

reaction: ΔH (eV); ΔG (eV); log10 K
COC(=O)c1ccc2cccc(N(C)C)c2c1 + O[N+](=O)[O-] = COC(=O)c1ccc2ccc([N+](=O)[O-])c(N(C)C)c2c1 + O: -1.104; -1.042; 17.6
COC(=O)c1ccc2cccc(N(C)C)c2c1 + ClCl = COC(=O)c1cc2c(N(C)C)cccc2cc1Cl + Cl: -1.045; -1.019; 17.2
COC(=O)c1ccc2cccc(N(C)C)c2c1 + ClCl = CN(C)c1cccc2ccc(C(=O)OCCl)cc12 + Cl: -1.235; -1.189; 20.1
COC(=O)c1ccc2cccc(N(C)C)c2c1 + ClCl = COC(=O)c1ccc2c(Cl)ccc(N(C)C)c2c1 + Cl: -1.253; -1.230; 20.8